## Enthalpies of isomers (calculated, gas phase, 298.15 K)

### C7H10O5 (±0.2 kcal/mol)

isomer,enthalpy above the lowest of these (kcal/mol)
COCCC(=O)/C=C(/O)C(=O)O,0.6
COCCC(=O)/C=C(\O)C(=O)O,0.0

### C10H20O2 (±0.2 kcal/mol)

isomer,enthalpy above the lowest of these (kcal/mol)
CO[C@@H]1C[C@@H](C)CC[C@@H]1CCO,0.4
CO[C@@H]1C[C@H](C)CC[C@@H]1CCO,2.4
CO[C@@H]1C[C@@H](C)CC[C@H]1CCO,2.3
CO[C@@H]1C[C@H](C)CC[C@H]1CCO,0.0

### C8H9FN2 (±0.2 kcal/mol)

isomer,enthalpy above the lowest of these (kcal/mol)
FC[N@@]1C[C@@H]1c1ccncc1,0.0
FC[N@@]1C[C@H]1c1ccncc1,4.8

### C7H13BO5S2 (±0.7 kcal/mol)

isomer,enthalpy above the lowest of these (kcal/mol)
C=C(B(O)O)[C@@H]1O[C@H](S(C)(=O)=O)CCS1,4.5
CO[C@@]1(B(O)O)O[C@@]2(OC)SCC[C@H]2S1,0.0

### C15H24N2O4S3 (±0.3 kcal/mol)

isomer,enthalpy above the lowest of these (kcal/mol)
CS(=O)(=O)c1c[nH]c(NO)c1OC[C@@H]1C[C@H]2CCCCS[C@H]2CS1,4.0
CS(=O)(=O)c1c[nH]c(NO)c1OC[C@@H]1C[C@H]2CCCCS[C@@H]2CS1,0.6
CS(=O)(=O)c1c[nH]c(NO)c1OC[C@@H]1C[C@@H]2CCCCS[C@@H]2CS1,1.5
CS(=O)(=O)c1c[nH]c(NO)c1OC[C@@H]1C[C@@H]2CCCCS[C@H]2CS1,0.0

### C10H13NO (±0.2 kcal/mol)

isomer,enthalpy above the lowest of these (kcal/mol)
CO[C@@H]1CC[C@H]1c1ccncc1,0.0
CO[C@@H]1CC[C@@H]1c1ccncc1,2.2

### C15H25NO2S2 (±0.3 kcal/mol)

isomer,enthalpy above the lowest of these (kcal/mol)
O=C(O[C@@H]1C[C@H]2CSC[C@@H]2CS1)C1CCCNCCC1,0.0
O=C(O[C@@H]1C[C@@H]2CSC[C@H]2CS1)C1CCCNCCC1,2.0
O=C(O[C@@H]1C[C@H]2CSC[C@H]2CS1)C1CCCNCCC1,1.3
O=C(O[C@@H]1C[C@@H]2CSC[C@@H]2CS1)C1CCCNCCC1,1.9

### C6H13O2PSi (±0.5 kcal/mol)

isomer,enthalpy above the lowest of these (kcal/mol)
CP(C)[C@@H]1C(=O)OC[C@@H]1[SiH3],0.0
CP(C)C(=O)/C=C/[C@@H](O)[SiH3],29.4
CP(C)CC(=O)C(=O)C[SiH3],7.8